Reaction energies, calculated (gas phase, 298.15 K, machine-learned potential, ±0.6 kcal/mol)

| reaction | heat of reaction (kcal/mol) |
| --- | --- |
| NCNC(=O)C(N)Br + methane (C) → CC(N)Br + NCNC=O | 4.8 |
| NCNC(=O)C(N)Br + chlorine (ClCl) → NCNC(=O)C(N)(Cl)Br + hydrogen chloride (Cl) | -25.7 |
| NCNC(=O)C(N)C(=O)O + methane (C) → acetic acid (CC(=O)O) + NCNC(=O)CN | 6.7 |
| NCNC(=O)C(N)C(=O)O → NCNC(=O)CN + carbon dioxide (O=C=O) | -2.4 |
| NCNC(=O)C(N)C(F)(F)F + chlorine (ClCl) → NC(Cl)NC(=O)C(N)C(F)(F)F + hydrogen chloride (Cl) | -31.0 |
| NCNC(=O)C(N)C(N)=O + methane (C) → acetamide (CC(N)=O) + NCNC(=O)CN | 9.9 |
| NCNC(=O)C(N)C(N)=O + water (O) → NC(=O)C(N)C(=O)O + NCN | 9.3 |